Tautomeric equilibria, calculated (isolated molecules, 298.15 K, ±1.2 to 4 kJ/mol):

tautomer A	tautomer B	ΔH (A to B) (kJ/mol)	ΔG (A to B) (kJ/mol)
CC(=O)NC(C=O)NC(=O)c1ccccc1	C=C(O)NC(=CO)N=C(O)c1ccccc1	161	165
CC(=O)NC(C=O)NC(=O)c1ccccc1	CC(=O)NC(=CO)N=C(O)c1ccccc1	67	69
CC(=O)NC(C=O)NC(=O)c1ccccc1	C=C(O)NC(C=O)N=C(O)c1ccccc1	153	156
CC(=O)NC(C=O)NC(=O)c1ccccc1	CC(=O)NC(C=O)N=C(O)c1ccccc1	35	37
C#CCC(O)=CC(=O)CC(C)(C)C	C#CCC(=O)C=C(O)CC(C)(C)C	0	0
C#CCC(O)=CC(=O)CC(C)(C)C	C#CCC(=O)CC(O)=CC(C)(C)C	58	56
C#CCC(O)=CC(=O)CC(C)(C)C	C#CCC(=O)CC(=O)CC(C)(C)C	14	10
C#CCC(O)=CC(=O)CC(C)(C)C	C#CC=C(O)CC(=O)CC(C)(C)C	27	28
CS(=O)(=O)COC(=O)C(N)F	CS(=O)(=O)COC(O)C(=N)F	63	64
CS(=O)(=O)COC(=O)C(N)F	CS(=O)(=O)COC(O)=C(N)F	115	115
COC(=O)c1ccc2c(C#N)c[nH]c2c1	COC(=O)C1C=CC2=C(C#N)C=NC2=C1	154	153
COC(=O)c1ccc2c(C#N)c[nH]c2c1	COC(=O)c1ccc2c(c1)N=CC2C#N	74	74
COC(=O)c1ccc2c(C#N)c[nH]c2c1	COC(O)=c1ccc2c(c1)N=CC=2C#N	172	171
O=[N+]([O-])C1CCc2c(ccc3nnccc23)C1	[O-][N+](O)=C1CCc2c(ccc3nnccc23)C1	46	46
NCC(=O)c1cccc(O)c1	N=CC(O)=C1C=CCC(=O)C1	86	87
NCC(=O)c1cccc(O)c1	NCC(=O)C1=CC(=O)CC=C1	81	77
NCC(=O)c1cccc(O)c1	N=CC(=O)C1=CCCC(O)=C1	116	116
NCC(=O)c1cccc(O)c1	N=CC(O)=C1CC=CC(=O)C1	92	94
C=C(Oc1nccc(O)c1Cl)C(=O)O	C=C(Oc1[nH]ccc(=O)c1Cl)C(=O)O	45	44
C=C(Oc1nccc(O)c1Cl)C(=O)O	C=C(OC1=NC=CC(=O)C1Cl)C(=O)O	86	83
C#COCn1nccc1SCC(=O)NC1CCCCC1	C#COCn1nccc1SC=C(O)NC1CCCCC1	81	81
C#COCn1nccc1SCC(=O)NC1CCCCC1	C#COCn1nccc1SCC(O)=NC1CCCCC1	72	72
CC#CCC(=O)NC(C)=O	CC#CCC(=O)N=C(C)O	42	43
CC#CCC(=O)NC(C)=O	CC#CCC(O)=NC(C)=O	47	48
CC#CCC(=O)NC(C)=O	C=C(O)NC(O)=CC#CC	158	159
CC#CCC(=O)NC(C)=O	C=C(O)N=C(O)CC#CC	138	140
O=C1CC1CCl	OC1=CC1CCl	83	82
O=C1CC1CCl	OC1=C(CCl)C1	91	89
O=C(CC(F)F)OO[N+](=O)[O-]	O=[N+]([O-])OOC(O)=CC(F)F	97	97
CC(=O)NCC1CO1	C=C(O)NCC1CO1	101	109
CC(=O)NCC1CO1	CC(O)=NCC1CO1	50	56